## Bonds broken and formed (computed, isolated molecules, 298.15 K, bond dissociation enthalpies in kJ/mol, ±2 kJ/mol)

C#Cc1nc(OC)cs1 + N → C#CN + COc1cscn1
Broken: C-C in C#Cc1nc(OC)cs1 576.3, N-H in N 448.6
Formed: C-N in C#CN 505.5, C-H in COc1cscn1 469.5
ΔH = 1024.9 - 975.0 = 49.9 kJ/mol

C#Cc1nccs1 + N → Nc1nccs1 + C#C
Broken: C-C in C#Cc1nccs1 572.1, N-H in N 448.6
Formed: C-N in Nc1nccs1 441.6, C-H in C#C 557.2
ΔH = 1020.7 - 998.8 = 21.9 kJ/mol

C=Cc1csc(-c2ccccc2)n1 + OO → O + C=C(O)c1csc(-c2ccccc2)n1
Broken: H-C in C=Cc1csc(-c2ccccc2)n1 446.2, O-O in OO 209.5
Formed: H-O in O 496.4, C-O in C=C(O)c1csc(-c2ccccc2)n1 449.7
ΔH = 655.7 - 946.1 = -290.4 kJ/mol